Calculated positions (Å), relaxed molecules. Atoms in the order of the SMILES, hydrogens last

**C[C@@](O)(Cl)C#N**

atom x y z
C1 -0.46 1.09 -0.26
C2 -0.09 -0.35 0.01
O3 -0.50 -0.67 1.30
Cl4 -0.91 -1.42 -1.19
C5 1.36 -0.58 -0.16
N6 2.50 -0.75 -0.26
H7 0.04 1.72 0.47
H8 -1.54 1.19 -0.15
H9 -0.16 1.37 -1.26
H10 -0.25 -1.58 1.49

Angles: C1–C2–O3 108°, C1–C2–Cl4 110°, C1–C2–C5 112°, O3–C2–Cl4 110°, O3–C2–C5 111°, Cl4–C2–C5 106°, C2–C5–N6 178°

**COC[C@@H](CN)CNC(C)=O**

atom x y z
C1 -2.84 -1.66 -0.22
O2 -1.64 -0.92 -0.17
C3 -1.76 0.29 -0.91
C4 -0.49 1.11 -0.77
C5 -0.33 1.65 0.66
N6 0.79 2.56 0.88
C7 0.75 0.35 -1.25
N8 1.17 -0.71 -0.36
C9 2.24 -0.58 0.45
C10 2.47 -1.72 1.41
O11 3.00 0.38 0.42
H12 -3.09 -1.93 -1.25
H13 -2.69 -2.57 0.36
H14 -3.67 -1.10 0.20
H15 -2.62 0.86 -0.54
H16 -1.94 0.05 -1.97
H17 -0.61 1.97 -1.44
H18 -1.25 2.16 0.93
H19 -0.22 0.82 1.35
H20 1.67 2.09 0.74
H21 0.75 3.34 0.23
H22 1.60 1.03 -1.34
H23 0.55 -0.07 -2.24
H24 0.48 -1.41 -0.14
H25 2.50 -1.32 2.42
H26 3.45 -2.16 1.20
H27 1.71 -2.49 1.35

Angles: C1–O2–C3 111°, O2–C3–C4 110°, C3–C4–C5 111°, C3–C4–C7 112°, C5–C4–C7 112°, C4–C5–N6 116°, C4–C7–N8 114°, C7–N8–C9 122°, N8–C9–C10 116°, N8–C9–O11 124°, C10–C9–O11 121°

C4 [C@@H]: H17, C5, C7 clockwise seen from C3

**NC(=S)NCl**

atom x y z
N1 0.83 0.55 0.62
C2 0.26 0.04 -0.47
S3 0.78 0.28 -2.02
N4 -0.80 -0.82 -0.26
Cl5 -1.74 -0.68 1.17
H6 1.63 1.14 0.50
H7 0.45 0.40 1.54
H8 -1.40 -0.90 -1.07

Angles: N1–C2–S3 125°, N1–C2–N4 116°, S3–C2–N4 118°, C2–N4–Cl5 120°

**OCc1cc(Oc2ccccc2)[nH]n1**

atom x y z
O1 -1.61 3.42 -3.25
C2 -0.73 3.04 -2.21
C3 -0.90 1.61 -1.82
C4 -0.18 0.85 -0.86
C5 -0.76 -0.39 -0.94
O6 -0.52 -1.57 -0.33
C7 0.27 -1.53 0.81
C8 -0.14 -0.81 1.92
C9 0.65 -0.83 3.06
C10 1.82 -1.58 3.09
C11 2.21 -2.30 1.96
C12 1.43 -2.27 0.81
N13 -1.74 -0.34 -1.86
N14 -1.84 0.89 -2.42
H15 -2.17 2.65 -3.43
H16 0.30 3.21 -2.53
H17 -0.91 3.67 -1.33
H18 0.63 1.16 -0.23
H19 -1.06 -0.24 1.89
H20 0.34 -0.28 3.94
H21 2.43 -1.60 3.98
H22 3.12 -2.88 1.98
H23 1.71 -2.82 -0.07
H24 -2.34 -1.09 -2.16

Angles: O1–C2–C3 112°, C2–C3–C4 129°, C2–C3–N14 119°, C4–C3–N14 112°, C3–C4–C5 103°, C4–C5–O6 134°, C4–C5–N13 108°, O6–C5–N13 118°, C5–O6–C7 117°, O6–C7–C8 120°, O6–C7–C12 118°, C8–C7–C12 122°, C7–C8–C9 119°, C8–C9–C10 120°, C9–C10–C11 120°, C10–C11–C12 120°, C7–C12–C11 119°, C5–N13–N14 112°, C3–N14–N13 105°